# Computed electron affinities of radicals (isolated molecules, 298.15 K, ±0.03 eV)

| radical | anion | electron affinity (eV) |
| --- | --- | --- |
| O=C[CH]Nc1cccc(C(F)(F)F)c1 | O=C[CH-]Nc1cccc(C(F)(F)F)c1 | 1.863 |
| O=CC[N]c1cccc(C(F)(F)F)c1 | O=CC[N-]c1cccc(C(F)(F)F)c1 | 2.484 |
| O=Cc1cccc([N]CC(F)(F)F)c1 | O=Cc1cccc([N-]CC(F)(F)F)c1 | 2.528 |
| O=Cc1cccc([N]CCO)c1 | O=Cc1cccc([N-]CCO)c1 | 2.386 |
| [O]CCNc1cccc(C=O)c1 | O=Cc1cccc(NCC[O-])c1 | 2.680 |
| O=Cc1cccc([N]CCc2ccccc2)c1 | O=Cc1cccc([N-]CCc2ccccc2)c1 | 2.150 |
| O=Cc1cccc([N]Cc2ccccc2)c1 | O=Cc1cccc([N-]Cc2ccccc2)c1 | 2.258 |